Electron affinities of radicals, computed (isolated molecules, 298.15 K, ±0.5 kcal/mol)

radical	anion	electron affinity (kcal/mol)
CCCOC(=O)[C](N)C#N	CCCOC(=O)[C-](N)C#N	46.8
CCCOC(=O)C([NH])C#N	CCCOC(=O)C([NH-])C#N	47.2
[CH2]C(=O)OBCCO	[CH2-]C(=O)OBCCO	60.5